## Computed geometry (gas phase, Å, at the energy minimum)

### OB(O)c1nnncc1Oc1cc2c(B(O)O)cnnc2nn1, C9H7B2N7O5

Rotational constants (GHz): 0.554, 0.141, 0.132

30
OB(O)c1nnncc1Oc1cc2c(B(O)O)cnnc2nn1 C9H7B2N7O5
O -0.4173 -4.3927 -0.9689
B -0.2791 -3.0608 -1.1259
O 0.6830 -2.3648 -0.4700
C -1.2466 -2.3256 -2.1437
N -2.0391 -3.1903 -2.8101
N -2.8926 -2.7996 -3.7326
N -2.9957 -1.5229 -4.0596
C -2.2484 -0.6194 -3.4270
C -1.3566 -0.9755 -2.4357
O -0.5755 0.0113 -1.8932
C -0.5805 0.1988 -0.5451
C 0.3812 1.0142 -0.0076
C 0.3276 1.1839 1.3807
C 1.2113 1.9660 2.1806
B 2.4191 2.8226 1.6568
O 2.6773 2.8554 0.3186
O 3.1376 3.4891 2.6005
C 0.9474 1.9444 3.5265
N -0.0691 1.2494 4.1328
N -0.8786 0.5445 3.4171
C -0.7029 0.4990 2.0592
N -1.6295 -0.2704 1.4346
N -1.5639 -0.4066 0.1432
H -1.1277 -4.7167 -1.5376
H 1.2022 -2.9360 0.1017
H -2.3736 0.4113 -3.7282
H 1.1348 1.4786 -0.6219
H 3.4231 3.3969 0.0559
H 3.8728 4.0122 2.2804
H 1.5594 2.5039 4.2185

### CC(=O)Nc1ncnc2[nH]c(O[C@H]3C[C@H]3S)nc12, C10H11N5O2S

Rotational constants (GHz): 0.619, 0.226, 0.185

29
CC(=O)Nc1ncnc2[nH]c(O[C@H]3C[C@H]3S)nc12 C10H11N5O2S
C 1.9989 -0.9352 4.1469
C 0.7307 -1.2941 3.4347
O -0.0766 -2.0825 3.8784
N 0.4484 -0.7013 2.2062
C 1.1335 0.2099 1.4351
N 2.3204 0.6979 1.7950
C 2.9146 1.5822 0.9815
N 2.4773 2.0661 -0.1808
C 1.2948 1.5546 -0.5025
N 0.5238 1.8052 -1.6141
C -0.5947 1.0299 -1.4776
O -1.5086 1.1004 -2.4394
C -2.6004 0.2279 -2.2616
C -3.2212 -0.2673 -3.5153
C -2.4420 -1.2174 -2.6310
S -0.9080 -1.8370 -3.2724
N -0.6341 0.3087 -0.3929
C 0.5623 0.6328 0.2357
H 2.8632 -1.1808 3.5353
H 2.0453 0.1353 4.3296
H 2.0140 -1.4892 5.0792
H -0.4361 -1.0021 1.8225
H 3.8750 1.9477 1.3170
H 0.7409 2.4048 -2.3898
H -3.2032 0.4652 -1.3976
H -4.2942 -0.3667 -3.5585
H -2.7368 0.0373 -4.4311
H -3.0142 -1.9142 -2.0368
H -0.2730 -1.9178 -2.0959